Computed positions (bohr), displacements from the relaxed shape (bohr), forces (hartree/bohr, ±0.00018) and work on the way back, half of force times distance (hartree), distorted molecules. Atoms in the order of the SMILES, hydrogens last

NC[C@H](Cl)Cc1ccc(N)cc1:

atom x y z dx dy dz Fx Fy Fz work
N1 -3.472 -3.656 2.911 0.071 0.033 -0.155 -0.0380 -0.0422 0.1267 0.0119
C2 -4.064 -2.481 0.697 -0.031 0.009 0.061 -0.0249 -0.0008 -0.0736 0.0019
C3 -1.934 -3.585 -1.677 0.365 -0.059 -0.280 -0.2328 0.1005 0.0040 0.0460
Cl4 -3.001 -6.426 -2.031 0.054 0.390 -0.117 -0.0366 -0.1109 -0.0245 0.0212
C5 0.425 -3.638 -0.897 -0.087 -0.333 -0.093 0.0985 0.1324 0.1531 0.0334
C6 1.106 -0.663 -0.470 -0.193 -0.082 0.099 0.0692 -0.0166 -0.0305 0.0075
C7 2.237 0.790 -2.241 0.403 -0.075 0.464 -0.0550 0.0127 -0.1806 0.0535
C8 2.549 3.543 -2.496 0.060 0.146 0.015 -0.0199 -0.1981 0.1826 0.0137
C9 2.726 4.502 -0.206 0.098 -0.060 -0.058 -0.0327 0.0612 0.0963 0.0062
N10 3.025 7.217 -0.173 -0.152 0.079 -0.227 -0.0186 -0.0373 0.0731 0.0084
C11 2.109 3.215 2.379 0.017 0.087 0.379 0.0091 -0.1853 -0.3543 0.0751
C12 1.749 0.467 1.753 0.311 -0.130 -0.030 -0.0250 0.0965 0.0595 0.0111
H13 -3.970 -5.568 3.170 0.050 -0.030 0.195 0.0120 0.0224 -0.0247 0.0024
H14 -4.671 -3.002 4.564 -0.036 -0.103 0.146 0.0403 -0.0052 -0.0531 0.0043
H15 -6.118 -2.894 -0.189 -0.132 -0.205 -0.169 0.0441 0.0084 0.0158 0.0051
H16 -3.884 -0.478 1.079 -0.254 -0.003 0.268 0.0024 0.0065 -0.0119 0.0019
H17 -3.071 -2.380 -3.185 -0.347 0.220 -0.001 0.0546 -0.0148 0.0167 0.0111
H18 0.776 -4.251 1.176 -0.116 0.062 0.229 -0.0147 -0.0093 -0.0387 0.0039
H19 1.415 -4.481 -2.176 -0.151 -0.256 0.139 0.0831 -0.0482 -0.0693 0.0049
H20 1.788 -0.025 -4.434 0.031 -0.021 0.122 0.0226 0.0143 0.0520 -0.0034
H21 2.760 4.273 -4.033 -0.140 -0.209 0.165 0.0274 0.0875 -0.1741 0.0254
H22 4.112 7.556 -1.568 -0.088 -0.272 -0.173 0.0371 0.0230 -0.0444 0.0009
H23 4.078 7.303 1.437 0.140 -0.336 -0.286 0.0005 0.0263 -0.0042 0.0038
H24 2.224 4.105 3.779 0.035 0.100 -0.066 0.0159 0.1219 0.2186 0.0008
H25 0.964 -0.548 3.110 -0.051 -0.057 -0.354 -0.0184 -0.0449 0.0855 0.0134

Sum of the work: 0.3645 hartree. Energy above the relaxed shape: 0.3582 hartree

C#CCC(=O)CC#N:

atom x y z dx dy dz Fx Fy Fz work
C1 -2.294 3.810 1.689 0.000 0.000 0.000 0.0007 0.0010 0.0002 0.0000
C2 -2.322 1.781 0.659 0.000 0.000 0.000 -0.0149 -0.0255 -0.0047 0.0000
C3 -2.478 -0.837 -0.474 -0.205 -0.126 0.049 0.1553 0.1045 -0.0428 0.0236
C4 -0.039 -2.274 0.379 0.000 0.000 0.000 -0.0284 -0.0073 0.0017 0.0000
O5 -0.279 -4.400 1.151 0.000 0.000 0.000 0.0073 -0.0038 0.0017 0.0000
C6 2.567 -1.029 0.312 0.000 0.000 0.000 -0.0050 0.0040 -0.0026 0.0000
C7 3.034 0.309 -2.055 0.000 0.000 0.000 0.0000 0.0010 -0.0015 0.0000
N8 3.345 1.326 -3.965 0.000 0.000 0.000 -0.0003 -0.0008 0.0014 0.0000
H9 -2.299 5.612 2.574 0.000 0.000 0.000 0.0011 -0.0001 -0.0008 0.0000
H10 -3.984 -1.770 -0.115 0.000 0.000 0.000 -0.1012 -0.0633 0.0255 0.0000
H11 -2.110 -0.493 -2.571 0.000 0.000 0.000 -0.0135 -0.0090 0.0219 0.0000
H12 3.983 -2.488 0.600 0.000 0.000 0.000 -0.0012 -0.0008 -0.0001 0.0000
H13 2.670 0.323 1.864 0.000 0.000 0.000 -0.0001 0.0002 0.0001 0.0000

Sum of the work: 0.0236 hartree. Energy above the relaxed shape: 0.0216 hartree